# Computed bond dissociation enthalpies of CN(C)CCCCl (gas phase, 298.15 K, machine-learned potential, ±0.019 eV)

bond: radicals formed; bond dissociation enthalpy (eV)
- C-H: CN(C)C[CH]CCl + hydrogen atom, [H]; 4.251
- C-H: CN(C)CC[CH]Cl + hydrogen atom, [H]; 4.248
- C-H: [CH2]N(C)CCCCl + hydrogen atom, [H]; 4.019
- C-H: CN(C)[CH]CCCl + hydrogen atom, [H]; 3.988
- C-C: [CH2]CN(C)C + [CH2]Cl; 3.859
- C-Cl: [CH2]CCN(C)C + chlorine atom, [Cl]; 3.711
- C-C: [CH2]N(C)C + [CH2]CCl; 3.532
- C-N: C[N]C + [CH2]CCCl; 3.473
- C-N: methyl radical, [CH3] + C[N]CCCCl; 3.363